Molecules relaxed and distorted, calculated positions (Å). Atoms in the order of the SMILES, hydrogens last

**C[Si](C)(C)[SiH2]OC[SiH3]**

Relaxed:
atom  x (Å)   y (Å)   z (Å)
C1    -3.312  -0.182  0.457
Si2   -1.470  -0.481  0.628
C3    -0.910  -0.045  2.360
C4    -1.079  -2.275  0.267
Si5   -0.333  0.867   -0.900
O6    1.281   0.565   -0.710
C7    2.239   1.253   -1.518
Si8   3.951   0.661   -1.011
H9    -3.568  0.857   0.664
H10   -3.862  -0.808  1.162
H11   -3.665  -0.421  -0.547
H12   -1.115  1.001   2.590
H13   0.162   -0.210  2.474
H14   -1.429  -0.659  3.098
H15   -1.604  -2.931  0.965
H16   -1.380  -2.551  -0.744
H17   -0.010  -2.467  0.362
H18   -0.717  0.595   -2.310
H19   -0.584  2.318   -0.688
H20   2.058   1.052   -2.579
H21   2.148   2.337   -1.378
H22   4.968   1.347   -1.834
H23   4.180   0.972   0.411
H24   4.050   -0.795  -1.221

0.298 eV higher:
atom  x (Å)   y (Å)   z (Å)
C1    -3.312  -0.182  0.457
Si2   -1.470  -0.481  0.628
C3    -0.910  -0.045  2.360
C4    -1.079  -2.275  0.267
Si5   -0.333  0.867   -0.900
O6    1.281   0.565   -0.710
C7    2.239   1.253   -1.518
Si8   3.940   0.807   -0.990
H9    -3.568  0.857   0.664
H10   -3.862  -0.808  1.162
H11   -3.665  -0.421  -0.547
H12   -1.115  1.001   2.590
H13   0.162   -0.210  2.474
H14   -1.429  -0.659  3.098
H15   -1.604  -2.931  0.965
H16   -1.380  -2.551  -0.744
H17   -0.010  -2.467  0.362
H18   -0.717  0.595   -2.310
H19   -0.584  2.318   -0.688
H20   2.058   1.052   -2.579
H21   2.148   2.337   -1.378
H22   4.968   1.347   -1.834
H23   4.180   0.972   0.411
H24   4.050   -0.795  -1.221

**C(=C/C=C\c1cccs1)/C=C\c1ccco1**

Relaxed:
atom  x (Å)   y (Å)   z (Å)
C1    -0.596  -0.155  0.475
C2    0.640   0.120   -0.012
C3    1.743   -0.806  -0.094
C4    2.924   -0.618  -0.727
C5    3.394   0.486   -1.541
C6    4.686   0.603   -2.004
C7    4.899   1.749   -2.809
C8    3.763   2.491   -2.962
S9    2.438   1.800   -2.128
C10   -1.037  -1.451  0.933
C11   -2.253  -1.771  1.432
C12   -3.409  -0.943  1.653
C13   -4.646  -1.281  2.129
C14   -5.418  -0.083  2.156
C15   -4.600  0.897   1.697
O16   -3.375  0.396   1.386
H17   -1.312  0.652   0.510
H18   0.816   1.135   -0.341
H19   1.636   -1.750  0.426
H20   3.657   -1.411  -0.639
H21   5.451   -0.120  -1.763
H22   5.845   2.009   -3.257
H23   3.631   3.403   -3.519
H24   -0.330  -2.268  0.860
H25   -2.421  -2.803  1.716
H26   -4.957  -2.269  2.419
H27   -6.439  0.038   2.470
H28   -4.727  1.951   1.538

6.264 eV higher:
atom  x (Å)   y (Å)   z (Å)
C1    -0.676  -0.186  0.454
C2    0.572   0.023   -0.106
C3    1.822   -0.826  0.009
C4    2.954   -0.655  -0.763
C5    3.326   0.324   -1.519
C6    4.803   0.585   -1.868
C7    4.946   1.769   -2.713
C8    3.791   2.462   -2.817
S9    2.428   1.830   -2.266
C10   -0.987  -1.447  0.955
C11   -2.234  -1.712  1.455
C12   -3.450  -0.793  1.601
C13   -4.649  -1.149  2.146
C14   -5.371  -0.052  2.234
C15   -4.551  0.970   1.696
O16   -3.372  0.363   1.382
H17   -1.327  0.541   0.598
H18   0.925   1.131   -0.355
H19   1.554   -1.731  0.429
H20   3.639   -1.485  -0.604
H21   5.553   -0.221  -1.651
H22   5.848   1.985   -3.290
H23   3.707   3.543   -3.555
H24   -0.259  -2.196  0.829
H25   -2.262  -2.805  1.678
H26   -4.988  -2.243  2.482
H27   -6.572  -0.044  2.338
H28   -4.794  1.845   1.666

**CS[C@@H](Br)CP(C)C**

0.930 eV higher:
atom  x (Å)   y (Å)   z (Å)
C1    0.499   -3.262  1.382
S2    0.021   -1.538  1.417
C3    -0.435  -1.365  -0.382
Br4   -2.063  -2.440  -0.776
C5    -0.700  0.093   -0.642
P6    0.683   1.193   -0.728
C7    -0.003  2.562   -1.542
C8    0.668   1.885   1.079
H9    1.365   -3.387  0.706
H10   -0.323  -3.910  1.143
H11   0.928   -3.504  2.392
H12   0.299   -1.782  -0.934
H13   -1.548  0.434   -0.009
H14   -1.160  0.094   -1.718
H15   0.725   3.453   -1.507
H16   -0.911  2.892   -1.168
H17   -0.217  2.314   -2.567
H18   0.963   1.147   1.735
H19   1.368   2.696   1.002
H20   -0.396  2.190   1.351

Relaxed:
atom  x (Å)   y (Å)   z (Å)
C1    0.561   -3.241  1.381
S2    0.044   -1.521  1.373
C3    -0.445  -1.358  -0.333
Br4   -2.023  -2.483  -0.758
C5    -0.760  0.084   -0.679
P6    0.742   1.179   -0.677
C7    -0.011  2.592   -1.582
C8    0.677   1.891   1.015
H9    1.384   -3.399  0.687
H10   -0.279  -3.883  1.124
H11   0.894   -3.464  2.391
H12   0.329   -1.760  -0.981
H13   -1.538  0.472   -0.016
H14   -1.152  0.106   -1.696
H15   0.672   3.439   -1.544
H16   -0.966  2.891   -1.147
H17   -0.162  2.326   -2.627
H18   1.000   1.153   1.745
H19   1.363   2.737   1.057
H20   -0.326  2.237   1.269

**CC(=O)O/C=C\N(C)CCO**

Relaxed:
atom  x (Å)   y (Å)   z (Å)
C1    0.684   2.725   -2.111
C2    1.218   1.335   -2.260
O3    1.989   0.950   -3.094
O4    0.696   0.533   -1.291
C5    1.073   -0.796  -1.298
C6    0.545   -1.629  -0.400
N7    -0.381  -1.273  0.592
C8    -0.980  -2.426  1.243
C9    0.058   -0.256  1.553
C10   -1.107  0.628   1.954
O11   -1.661  1.276   0.829
H12   -0.400  2.710   -2.204
H13   1.120   3.363   -2.870
H14   0.916   3.101   -1.117
H15   1.790   -1.088  -2.047
H16   0.833   -2.672  -0.464
H17   -1.786  -2.102  1.898
H18   -1.406  -3.091  0.494
H19   -0.251  -2.987  1.842
H20   0.818   0.360   1.079
H21   0.499   -0.729  2.440
H22   -0.759  1.402   2.639
H23   -1.871  0.043   2.476
H24   -1.633  0.625   0.118

3.508 eV higher:
atom  x (Å)   y (Å)   z (Å)
C1    0.721   2.751   -2.155
C2    1.169   1.441   -2.286
O3    2.066   0.976   -3.108
O4    0.656   0.521   -1.343
C5    1.057   -0.852  -1.262
C6    0.531   -1.606  -0.365
N7    -0.426  -1.319  0.632
C8    -1.085  -2.330  1.245
C9    -0.025  -0.216  1.600
C10   -1.135  0.660   1.864
O11   -1.652  1.238   0.857
H12   -0.443  2.696   -2.197
H13   1.055   3.301   -2.840
H14   0.975   3.177   -1.168
H15   1.824   -1.057  -1.964
H16   0.866   -2.579  -0.456
H17   -1.853  -2.096  1.832
H18   -1.445  -3.125  0.464
H19   -0.186  -3.011  1.756
H20   0.800   0.324   1.114
H21   0.572   -0.601  2.479
H22   -0.744  1.418   2.780
H23   -1.878  0.076   2.555
H24   -1.668  0.604   0.102

**ClCc1ccc(-c2cccs2)cc1**

1.249 eV higher:
atom  x (Å)   y (Å)   z (Å)
Cl1   -4.052  -0.216  -3.266
C2    -2.765  -1.821  -2.150
C3    -1.683  -1.181  -1.345
C4    -1.961  -0.641  -0.090
C5    -0.963  -0.036  0.657
C6    0.342   0.056   0.160
C7    1.384   0.717   0.950
C8    1.237   1.730   1.864
C9    2.466   2.141   2.444
C10   3.530   1.432   1.964
S11   3.041   0.265   0.812
C12   0.618   -0.489  -1.097
C13   -0.384  -1.101  -1.838
H14   -2.362  -2.473  -2.918
H15   -3.460  -2.377  -1.527
H16   -2.967  -0.701  0.307
H17   -1.187  0.352   1.640
H18   0.282   2.182   2.088
H19   2.557   2.929   3.175
H20   4.569   1.530   2.226
H21   1.617   -0.416  -1.505
H22   -0.157  -1.510  -2.814

Relaxed:
atom  x (Å)   y (Å)   z (Å)
Cl1   -3.755  -0.587  -3.009
C2    -2.765  -1.821  -2.150
C3    -1.683  -1.181  -1.345
C4    -1.961  -0.641  -0.090
C5    -0.963  -0.036  0.657
C6    0.342   0.056   0.160
C7    1.384   0.717   0.950
C8    1.237   1.730   1.864
C9    2.466   2.141   2.444
C10   3.530   1.432   1.964
S11   3.041   0.265   0.812
C12   0.618   -0.489  -1.097
C13   -0.384  -1.101  -1.838
H14   -2.362  -2.473  -2.918
H15   -3.460  -2.377  -1.527
H16   -2.967  -0.701  0.307
H17   -1.187  0.352   1.640
H18   0.282   2.182   2.088
H19   2.557   2.929   3.175
H20   4.569   1.530   2.226
H21   1.617   -0.416  -1.505
H22   -0.157  -1.510  -2.814

**C#CC[C@@H]1C[C@H]1/C=C\[Si](C)(C)C**

Relaxed:
atom  x (Å)   y (Å)   z (Å)
C1    2.072   -0.009  3.102
C2    2.472   -0.607  2.134
C3    2.935   -1.315  0.942
C4    2.622   -0.589  -0.352
C5    2.690   0.901   -0.448
C6    1.347   0.203   -0.494
C7    0.598   0.142   -1.758
C8    -0.740  0.122   -1.869
Si9   -1.982  0.164   -0.473
C10   -1.737  -1.279  0.694
C11   -3.680  0.040   -1.244
C12   -1.857  1.767   0.484
H13   1.727   0.511   3.961
H14   2.471   -2.303  0.922
H15   4.012   -1.470  1.023
H16   2.927   -1.136  -1.234
H17   3.057   1.332   -1.367
H18   2.916   1.453   0.452
H19   0.762   0.289   0.411
H20   1.215   0.106   -2.655
H21   -1.132  0.071   -2.882
H22   -2.520  -1.287  1.454
H23   -1.785  -2.225  0.153
H24   -0.777  -1.236  1.209
H25   -4.460  0.075   -0.482
H26   -3.855  0.860   -1.941
H27   -3.793  -0.896  -1.794
H28   -2.601  1.796   1.282
H29   -2.031  2.624   -0.170
H30   -0.873  1.892   0.939

0.307 eV higher:
atom  x (Å)   y (Å)   z (Å)
C1    2.067   0.009   3.092
C2    2.491   -0.603  2.119
C3    2.942   -1.326  0.941
C4    2.634   -0.558  -0.361
C5    2.684   0.922   -0.474
C6    1.375   0.192   -0.489
C7    0.612   0.126   -1.738
C8    -0.742  0.125   -1.867
Si9   -1.961  0.160   -0.452
C10   -1.737  -1.296  0.686
C11   -3.657  0.035   -1.212
C12   -1.848  1.783   0.471
H13   1.744   0.506   3.938
H14   2.469   -2.307  0.920
H15   4.024   -1.448  1.005
H16   2.910   -1.130  -1.220
H17   3.043   1.354   -1.370
H18   2.889   1.453   0.409
H19   0.741   0.319   0.435
H20   1.219   0.142   -2.628
H21   -1.149  0.046   -2.897
H22   -2.553  -1.298  1.477
H23   -1.783  -2.220  0.148
H24   -0.771  -1.234  1.232
H25   -4.456  0.080   -0.489
H26   -3.853  0.856   -1.934
H27   -3.823  -0.928  -1.782
H28   -2.622  1.787   1.272
H29   -2.039  2.625   -0.149
H30   -0.887  1.911   0.944